A distorted molecule, calculated forces (nN, ±0.014) and positions (pm). Atoms in the order of the SMILES, hydrogens last

**C#CC[C@H](C=C)OC/C=C\C(N)=O**

Energy above the relaxed shape: 385 zJ

26
forces, positions
C 12.080 -11.559 8.346 -459.7 248.5 -40.7
C -11.826 10.741 -8.518 -373.3 163.9 20.0
C 4.424 3.906 3.968 -279.6 73.3 74.6
C -3.645 -1.829 2.923 -147.2 59.0 -8.9
C -1.751 0.635 -6.522 -185.0 2.8 -136.6
C 2.402 -4.274 6.618 -153.3 -115.4 -187.0
O 0.603 1.572 -0.670 -66.5 -26.3 68.3
C -2.802 -0.041 0.346 71.6 -8.5 31.2
C 1.188 -2.308 0.437 143.4 -99.4 119.1
C 1.843 1.079 -0.690 275.3 -114.6 113.2
C 0.260 -6.577 6.278 367.5 -34.4 19.3
N -2.608 8.541 -11.158 499.4 -73.8 33.2
O -1.126 4.508 -4.402 324.8 43.8 -56.1
H -2.103 1.884 -1.345 -528.9 305.9 -88.9
H -1.168 -2.847 0.255 -319.3 -19.7 97.9
H -0.507 -1.730 -2.783 -249.1 122.0 177.8
H 1.625 1.835 0.156 -111.9 157.4 -23.4
H 1.375 -0.601 2.459 -244.3 65.6 -211.8
H -1.404 -0.002 -3.449 -184.8 -164.8 -271.6
H -0.555 3.121 -1.821 -107.9 -198.1 -116.7
H 0.127 1.098 0.074 102.3 92.7 49.2
H 0.627 -0.393 -0.424 80.3 -27.4 -74.7
H 0.549 1.216 -0.775 84.7 -166.4 185.4
H 0.223 -0.734 0.621 325.2 -183.6 177.6
H 3.390 -5.084 8.036 529.5 -120.0 104.8
H -1.220 -2.153 2.039 563.1 -12.6 -24.3